Computed enthalpies of isomers (isolated molecules, 298.15 K)

**C16H25NO5 (±4 kJ/mol)**

isomer	ΔH relative to the lowest isomer listed (kJ/mol)
CC(=O)N[C@H]1C[C@](C(=O)O)([C@H](O)C2CCCC2)C[C@@H]1C(C)=O	0.0
C[C@H]1[C@H](O)[C@@](CO)(C(=O)C=O)N[C@@]2(C(C)(C)C)CC[C@]12C=O	424.4

**C5H13NS (±1.4 kJ/mol)**

isomer	ΔH relative to the lowest isomer listed (kJ/mol)
CS[C@H](C)CCN	0.0
C[C@H](S)CN(C)C	30.8
C[C@H](CS)N(C)C	36.2

**C9H14S (±0.8 kJ/mol)**

isomer	ΔH relative to the lowest isomer listed (kJ/mol)
C=CC[C@H]1C=CCC[C@@H]1S	0.0
C=CC[C@H]1C=CCC[C@H]1S	3.7

**C7H13NO3 (±0.9 kJ/mol)**

isomer	ΔH relative to the lowest isomer listed (kJ/mol)
CC(=O)N1C[C@H](CO)C[C@H]1O	0.0
CC(=O)N1C[C@H](CO)C[C@@H]1O	1.3